Calculated forces (eV/Å, ±0.009) and positions (Å), distorted molecules. Atoms in the order of the SMILES, hydrogens last

CC(=O)N[C@@H]1CCC[C@@H](OS(C)(=O)=O)C1

Energy above the relaxed shape: 6.855 eV

atom Fx Fy Fz x y z
C1 7.010 1.397 -0.477 -1.798 -1.272 -3.506
C2 -4.113 11.405 -3.804 -1.127 -1.242 -2.141
O3 3.306 -7.011 4.142 -0.663 -2.025 -1.485
N4 1.475 -2.689 -1.249 -1.163 0.166 -1.673
C5 -15.604 2.077 -1.795 -0.415 0.468 -0.423
C6 7.348 -2.604 3.222 -1.378 1.753 0.126
C7 2.745 -1.131 -3.063 -0.868 2.031 1.589
C8 -3.231 2.720 0.610 0.743 2.049 1.469
C9 7.930 0.658 6.347 1.297 0.864 0.855
O10 -0.707 -2.893 1.319 1.073 -0.097 1.891
S11 1.820 2.467 -6.973 1.911 -1.514 2.059
C12 4.902 0.529 5.031 0.760 -2.705 1.203
O13 -0.191 -0.347 1.736 2.058 -1.804 3.413
O14 -2.545 -0.960 2.531 3.095 -1.302 1.153
C15 5.876 -3.760 -3.305 0.871 0.625 -0.412
H16 -0.037 0.912 0.280 -2.132 -0.393 -4.000
H17 -1.482 0.365 0.003 -0.907 -1.703 -4.076
H18 -5.050 -4.880 -0.048 -2.481 -1.928 -3.434
H19 0.174 0.338 -0.125 -1.507 0.856 -2.310
H20 1.215 -1.872 2.245 -1.021 -0.230 0.073
H21 0.488 3.147 -2.107 -1.093 2.503 -0.473
H22 -5.431 -1.472 -0.514 -2.328 1.576 0.192
H23 -0.707 -0.351 0.469 -1.069 1.226 2.260
H24 -0.499 1.410 1.046 -1.225 2.966 1.876
H25 0.953 -0.598 1.398 1.074 2.340 2.423
H26 0.131 0.703 -1.141 1.007 2.926 0.927
H27 -2.820 0.377 -0.500 2.526 0.909 0.898
H28 -3.870 -0.124 2.166 0.090 -2.729 1.934
H29 0.956 -1.730 -0.360 1.319 -3.574 1.328
H30 -1.405 1.746 -5.296 0.595 -2.429 0.295
H31 0.625 0.127 -0.069 1.278 -0.325 -0.784
H32 0.740 2.046 -1.721 1.246 1.352 -1.026

COC(CCC#N)(OC)C1CC1

Energy above the relaxed shape: 7.452 eV

atom Fx Fy Fz x y z
C1 4.167 0.741 -5.372 -1.241 2.045 -0.775
O2 1.004 0.777 -2.174 -0.075 1.526 -0.127
C3 -10.553 -1.933 1.640 0.147 0.172 -0.328
C4 4.871 -1.856 8.187 -1.333 -0.392 0.322
C5 8.275 1.069 -4.167 -1.347 -1.916 0.667
C6 -14.356 -4.181 4.432 -2.473 -2.506 1.004
N7 8.705 2.152 -2.693 -3.661 -2.839 1.370
O8 -2.593 1.521 3.114 0.085 -0.497 -1.557
C9 1.977 0.732 2.540 1.132 -0.027 -2.212
C10 6.018 0.673 3.304 1.018 -0.310 0.593
C11 3.703 -2.434 3.401 1.186 0.371 1.900
C12 0.948 3.264 -1.158 2.272 0.558 0.841
H13 -0.440 0.206 3.076 -1.317 1.649 -1.926
H14 -0.165 -0.091 0.600 -0.988 3.087 -1.018
H15 -3.258 -0.543 1.775 -2.023 2.005 -0.154
H16 -5.891 1.498 -4.965 -2.071 -0.251 -0.241
H17 1.401 -0.048 -3.287 -1.683 0.008 1.478
H18 -1.247 0.390 -1.110 -0.510 -2.173 1.422
H19 -0.601 0.648 2.437 -0.986 -2.402 -0.398
H20 -0.689 -2.592 -8.600 0.972 -0.334 -3.071
H21 0.161 3.320 0.294 1.251 0.977 -2.251
H22 3.228 -1.082 1.033 1.960 -0.483 -1.856
H23 -0.393 -1.275 -0.775 1.304 -1.312 0.726
H24 -0.521 0.329 -0.525 0.693 1.205 2.349
H25 -1.746 1.766 -2.614 1.652 -0.356 2.820
H26 -2.193 0.389 0.598 3.359 0.170 0.798
H27 0.186 -3.439 1.008 2.207 1.712 0.381